# Torsional energies of CS(=O)(=O)c1c[nH]c(=O)nc1N (computed, isolated molecules, the rest relaxed at each angle, atoms numbered as in the SMILES, hydrogens last, ±0.004 eV)

C1-S2-C5-C6 angle (degrees),torsional energy (eV)
-150,0.299
-120,0.035
-90,0.018
-60,0.155
-30,0.264
0,0.332
30,0.264
60,0.155
90,0.018
120,0.035
150,0.299
180,0.602